**Computed effects of one substituent (isolated molecules, 298.15 K, ±1.9 kJ/mol)**

Bond dissociation enthalpy

| substituent | molecule | product | bond dissociation enthalpy (kJ/mol) |
| --- | --- | --- | --- |
| H | CSCC#N | CS[CH]C#N + [H] | 352.2 |
| benzyl | N#CCSCCc1ccccc1 | N#C[CH]SCCc1ccccc1 + [H] | 354.1 |
| mercapto | N#CCSCS | N#C[CH]SCS + [H] | 358.2 |
| formyl | N#CCSCC=O | N#C[CH]SCC=O + [H] | 361.9 |
| hydroxy | N#CCSCO | N#C[CH]SCO + [H] | 365.1 |

Deprotonation enthalpy

| substituent | molecule | product | deprotonation enthalpy (kJ/mol) |
| --- | --- | --- | --- |
| cyano | N#CC1CC(=O)N(C#N)C1 | N#C[C-]1CC(=O)N(C#N)C1 | 1459.1 |
| methylsulfonyl | CS(=O)(=O)N1CC(C#N)CC1=O | CS(=O)(=O)N1C[C-](C#N)CC1=O | 1476.6 |
| hydroxy | N#CC1CC(=O)N(O)C1 | N#C[C-]1CC(=O)N(O)C1 | 1496.0 |
| methylthio | CSN1CC(C#N)CC1=O | CSN1C[C-](C#N)CC1=O | 1511.4 |
| methyl | CN1CC(C#N)CC1=O | CN1C[C-](C#N)CC1=O | 1523.0 |

| substituent | molecule | product | deprotonation enthalpy (kJ/mol) |
| --- | --- | --- | --- |
| formyl | CCCCCCC=O | CCCCC[CH-]C=O | 1515.9 |
| acetyl | CCCCCCC(C)=O | CCCCC[CH-]C(C)=O | 1529.1 |
| carboxy | CCCCCCC(=O)O | CCCCC[CH-]C(=O)O | 1540.7 |
| methylsulfonyl | CCCCCCS(C)(=O)=O | CCCCC[CH-]S(C)(=O)=O | 1541.3 |
| cyano | CCCCCCC#N | CCCCC[CH-]C#N | 1563.0 |